Electron affinities of radicals (computed, isolated molecules, 298.15 K, machine-learned potential, ±0.03 eV):

radical,anion,electron affinity (eV)
CS(=O)(=O)CC=CCC[NH],CS(=O)(=O)CC=CCC[NH-],1.565
CS(=O)(=O)[CH]C=CCCN,CS(=O)(=O)[CH-]C=CCCN,2.105
[NH]C(NC(=O)c1ccccc1)C(F)(F)F,[NH-]C(NC(=O)c1ccccc1)C(F)(F)F,2.126
[CH2]S(=O)(=O)CC=CCCN,[CH2-]S(=O)(=O)CC=CCCN,2.399
[CH2]C(=O)c1nnc(CCC2Cc3cnoc3CCO2)[nH]1,[CH2-]C(=O)c1nnc(CCC2Cc3cnoc3CCO2)[nH]1,2.526
NC([N]C(=O)c1ccccc1)C(F)(F)F,NC([N-]C(=O)c1ccccc1)C(F)(F)F,3.560
CC(=O)C1=NN=C(CCC2Cc3cnoc3CCO2)[N]1,CC(=O)c1nnc(CCC2Cc3cnoc3CCO2)[n-]1,4.035